A distorted molecule, calculated positions (bohr) and forces (hartree/bohr, ±0.00018). Atoms in the order of the SMILES, hydrogens last

**C=C(C)CC(=O)C[S@](C)=O**

Energy above the relaxed shape: 0.3011 hartree

atom	x (bohr)	y (bohr)	z (bohr)	Fx (hartree/bohr)	Fy (hartree/bohr)	Fz (hartree/bohr)
C1	-1.069	-4.865	0.622	-0.0261	-0.1002	0.1637
C2	-0.541	-3.105	-0.844	-0.0590	-0.0102	-0.1943
C3	-2.022	-3.564	-3.435	0.0410	-0.0231	-0.0463
C4	1.250	-1.234	-1.439	0.0676	0.0718	0.1220
C5	0.132	1.523	-1.401	0.1227	-0.0266	-0.1177
O6	1.303	3.033	-3.068	-0.0666	-0.0434	0.0847
C7	-1.654	1.995	0.450	0.0804	0.0526	0.0103
S8	0.242	3.019	3.584	-0.0716	0.0649	0.0047
C9	2.474	5.550	2.931	-0.2634	-0.0746	-0.3872
O10	1.535	0.871	4.468	0.0512	-0.0675	0.0216
H11	-2.455	-6.662	0.419	0.0330	0.0551	-0.0022
H12	-0.344	-4.569	2.695	-0.0053	-0.0182	-0.0340
H13	-0.516	-3.795	-5.152	-0.0347	-0.0008	0.0414
H14	-3.636	-4.838	-3.777	0.0180	-0.0205	0.0193
H15	-3.055	-2.037	-4.058	-0.0119	0.0583	-0.0069
H16	2.237	-1.479	0.827	-0.0109	0.0266	-0.0485
H17	3.063	-1.284	-2.523	-0.0306	-0.0144	-0.0062
H18	-2.490	3.611	0.083	-0.0526	0.0803	-0.0144
H19	-2.685	0.759	1.365	-0.0486	-0.0733	0.0336
H20	1.078	7.084	1.884	0.0330	-0.0265	0.0426
H21	3.226	5.908	4.254	0.1937	0.0906	0.3152
H22	3.119	4.845	1.146	0.0408	-0.0011	-0.0015

Bond to hydrogen, length, relaxed length, force on H away from its neighbour:
C1–H11 2.278 2.044 -0.0633
C1–H12 2.216 2.044 -0.0360
C3–H13 2.296 2.062 -0.0537
C3–H14 2.084 2.054 -0.0046
C3–H15 1.946 2.066 0.0543
C4–H16 2.484 2.066 -0.0512
C4–H17 2.113 2.061 -0.0227
C7–H18 1.856 2.057 0.0965
C7–H19 1.851 2.058 0.0926
C9–H20 2.323 2.057 -0.0565
C9–H21 1.563 2.053 0.3807
C9–H22 2.025 2.056 0.0147